Computed conformers (gas phase, atoms numbered as in the SMILES, hydrogens last, ±0.1 kcal/mol)

CS(=O)(=O)[C@@H](C=O)C[C@H]1CO1

| conformer | shape | ΔE (kcal/mol) |
| --- | --- | --- |
| 1 | C1-S2-C5-C6 -66°; S2-C5-C6-O7 112°; S2-C5-C8-C9 168°; C5-C8-C9-C10 -131° | 0.00 |
| 2 | C1-S2-C5-C6 69°; S2-C5-C6-O7 -94°; S2-C5-C8-C9 173°; C5-C8-C9-C10 -139° | 0.62 |
| 3 | C1-S2-C5-C6 70°; S2-C5-C6-O7 -95°; S2-C5-C8-C9 -70°; C5-C8-C9-C10 -148° | 0.76 |
| 4 | C1-S2-C5-C6 161°; S2-C5-C6-O7 127°; S2-C5-C8-C9 162°; C5-C8-C9-C10 -136° | 1.03 |
| 5 | C1-S2-C5-C6 68°; S2-C5-C6-O7 -100°; S2-C5-C8-C9 173°; C5-C8-C9-C10 94° | 1.28 |

CS(=O)(=O)[C@@H](C=O)C[N+](=O)[O-]

| conformer | shape | ΔE (kcal/mol) |
| --- | --- | --- |
| 1 | C1-S2-C5-C6 -65°; S2-C5-C6-O7 95°; S2-C5-C8-N9 167°; C5-C8-N9-O10 -179° | 0.00 |
| 2 | C1-S2-C5-C6 67°; S2-C5-C6-O7 -83°; S2-C5-C8-N9 177°; C5-C8-N9-O10 17° | 0.41 |
| 3 | C1-S2-C5-C6 171°; S2-C5-C6-O7 137°; S2-C5-C8-N9 83°; C5-C8-N9-O10 35° | 0.58 |
| 4 | C1-S2-C5-C6 72°; S2-C5-C6-O7 118°; S2-C5-C8-N9 168°; C5-C8-N9-O10 -18° | 2.11 |
| 5 | C1-S2-C5-C6 -71°; S2-C5-C6-O7 117°; S2-C5-C8-N9 66°; C5-C8-N9-O10 -126° | 2.13 |

18
CS(=O)(=O)[C@@H](C=O)C[N+](=O)[O-] conformer 1, 0.00 kcal/mol
C 2.20 -0.37 -0.06
S 1.22 1.09 -0.24
O 1.48 1.64 -1.54
O 1.37 1.88 0.94
C -0.48 0.50 -0.29
C -0.67 -0.33 -1.54
O -0.56 -1.53 -1.52
C -0.84 -0.24 0.98
N -2.32 -0.44 1.07
O -2.72 -1.02 2.06
O -3.02 -0.02 0.16
H 3.23 -0.03 -0.14
H 1.97 -1.07 -0.85
H 2.02 -0.80 0.92
H -1.03 1.44 -0.37
H -0.88 0.22 -2.46
H -0.55 0.31 1.87
H -0.42 -1.24 1.00

18
CS(=O)(=O)[C@@H](C=O)C[N+](=O)[O-] conformer 2, 0.41 kcal/mol
C 0.23 -2.43 -0.85
S 1.02 -1.06 -0.08
O 1.22 -1.35 1.31
O 2.13 -0.65 -0.89
C -0.21 0.26 -0.15
C -1.37 -0.13 0.75
O -2.26 -0.85 0.37
C 0.51 1.52 0.30
N -0.40 2.71 0.21
O -1.60 2.50 0.13
O 0.14 3.80 0.26
H 0.07 -2.20 -1.90
H -0.71 -2.64 -0.34
H 0.92 -3.26 -0.74
H -0.55 0.33 -1.18
H -1.33 0.26 1.78
H 1.37 1.74 -0.32
H 0.82 1.46 1.34

18
CS(=O)(=O)[C@@H](C=O)C[N+](=O)[O-] conformer 3, 0.58 kcal/mol
C 1.88 -0.93 0.22
S 0.22 -1.44 -0.05
O 0.19 -2.31 -1.19
O -0.34 -1.86 1.20
C -0.65 0.06 -0.55
C -2.05 -0.35 -1.01
O -3.03 0.27 -0.69
C -0.73 1.10 0.55
N 0.52 1.92 0.62
O 1.09 2.19 -0.42
O 0.87 2.29 1.73
H 1.94 -0.27 1.07
H 2.27 -0.47 -0.68
H 2.42 -1.86 0.43
H -0.12 0.44 -1.42
H -2.09 -1.23 -1.66
H -1.54 1.79 0.33
H -0.87 0.66 1.53

18
CS(=O)(=O)[C@@H](C=O)C[N+](=O)[O-] conformer 4, 2.11 kcal/mol
C 1.24 1.99 1.10
S 1.40 0.37 0.40
O 1.82 -0.52 1.44
O 2.13 0.48 -0.82
C -0.30 -0.08 -0.02
C -0.78 0.73 -1.21
O -1.11 0.21 -2.24
C -0.33 -1.56 -0.30
N -1.75 -2.05 -0.36
O -2.63 -1.36 0.13
O -1.91 -3.14 -0.87
H 2.25 2.28 1.37
H 0.62 1.94 1.99
H 0.83 2.67 0.36
H -0.90 0.16 0.86
H -0.84 1.82 -1.07
H 0.14 -2.13 0.50
H 0.12 -1.81 -1.25

CS(=O)(=O)C[C@@H](C#N)C=O

| conformer | shape | ΔE (kcal/mol) |
| --- | --- | --- |
| 1 | C1-S2-C5-C6 -81°; S2-C5-C6-C7 77°; C5-C6-C9-O10 11° | 0.00 |
| 2 | C1-S2-C5-C6 108°; S2-C5-C6-C7 163°; C5-C6-C9-O10 -4° | 0.18 |
| 3 | C1-S2-C5-C6 88°; S2-C5-C6-C7 -62°; C5-C6-C9-O10 57° | 0.81 |
| 4 | C1-S2-C5-C6 159°; S2-C5-C6-C7 153°; C5-C6-C9-O10 -18° | 1.46 |
| 5 | C1-S2-C5-C6 174°; S2-C5-C6-C7 84°; C5-C6-C9-O10 14° | 1.49 |

17
CS(=O)(=O)C[C@@H](C#N)C=O conformer 1, 0.00 kcal/mol
C -2.12 0.92 -0.01
S -1.35 -0.40 0.87
O -1.57 -1.62 0.15
O -1.74 -0.30 2.25
C 0.40 -0.06 0.81
C 1.05 -0.48 -0.50
C 0.78 0.44 -1.60
N 0.57 1.19 -2.46
C 2.57 -0.63 -0.34
O 3.12 -0.62 0.72
H -1.90 1.85 0.49
H -3.19 0.70 0.04
H -1.78 0.92 -1.04
H 0.81 -0.66 1.63
H 0.56 0.99 1.05
H 0.67 -1.46 -0.78
H 3.12 -0.77 -1.28

17
CS(=O)(=O)C[C@@H](C#N)C=O conformer 2, 0.18 kcal/mol
C 0.03 -0.33 -2.34
S 0.20 -1.28 -0.86
O 1.21 -2.26 -1.09
O -1.11 -1.67 -0.42
C 0.85 -0.13 0.37
C -0.20 0.23 1.41
C 0.42 0.81 2.61
N 0.91 1.30 3.53
C -1.23 1.22 0.89
O -1.17 1.71 -0.21
H 1.01 0.01 -2.65
H -0.38 -1.02 -3.07
H -0.65 0.50 -2.16
H 1.68 -0.67 0.83
H 1.23 0.75 -0.14
H -0.75 -0.66 1.72
H -2.04 1.48 1.59

17
CS(=O)(=O)C[C@@H](C#N)C=O conformer 3, 0.81 kcal/mol
C 0.45 0.94 1.98
S 0.39 -0.63 1.18
O 0.03 -1.61 2.16
O 1.58 -0.78 0.39
C -0.98 -0.52 0.02
C -0.57 0.03 -1.35
C -0.04 1.39 -1.29
N 0.38 2.47 -1.24
C 0.41 -0.94 -2.05
O 0.08 -2.08 -2.24
H 0.61 1.73 1.24
H 1.30 0.88 2.65
H -0.47 1.09 2.54
H -1.78 0.05 0.48
H -1.30 -1.56 -0.10
H -1.46 0.05 -1.97
H 1.37 -0.52 -2.39

17
CS(=O)(=O)C[C@@H](C#N)C=O conformer 4, 1.46 kcal/mol
C -1.55 -1.32 -1.67
S -1.34 -0.12 -0.40
O -1.20 1.18 -1.00
O -2.34 -0.33 0.61
C 0.24 -0.53 0.32
C 0.76 0.71 1.06
C 1.65 0.34 2.16
N 2.38 0.05 3.01
C 1.55 1.63 0.11
O 1.99 1.25 -0.94
H -2.52 -1.12 -2.10
H -0.76 -1.19 -2.41
H -1.53 -2.31 -1.23
H 0.08 -1.37 0.99
H 0.94 -0.80 -0.47
H -0.07 1.28 1.48
H 1.71 2.65 0.48

CS(=O)(=O)C[C@@H](C=O)[C@@H]1CO1

| conformer | shape | ΔE (kcal/mol) |
| --- | --- | --- |
| 1 | C1-S2-C5-C6 -107°; S2-C5-C6-C7 68°; C5-C6-C7-O8 22°; C5-C6-C9-C10 144° | 0.00 |
| 2 | C1-S2-C5-C6 -173°; S2-C5-C6-C7 168°; C5-C6-C7-O8 12°; C5-C6-C9-C10 -77° | 0.12 |
| 3 | C1-S2-C5-C6 -76°; S2-C5-C6-C7 85°; C5-C6-C7-O8 12°; C5-C6-C9-C10 -81° | 0.33 |
| 4 | C1-S2-C5-C6 -89°; S2-C5-C6-C7 -66°; C5-C6-C7-O8 154°; C5-C6-C9-C10 123° | 0.51 |
| 5 | C1-S2-C5-C6 -163°; S2-C5-C6-C7 84°; C5-C6-C7-O8 37°; C5-C6-C9-C10 -84° | 0.60 |

CS(=O)(=O)C[C@@H](C=O)[C@H]1CO1

| conformer | shape | ΔE (kcal/mol) |
| --- | --- | --- |
| 1 | C1-S2-C5-C6 -167°; S2-C5-C6-C7 170°; C5-C6-C7-O8 -5°; C5-C6-C9-C10 101° | 0.00 |
| 2 | C1-S2-C5-C6 -71°; S2-C5-C6-C7 96°; C5-C6-C7-O8 -4°; C5-C6-C9-C10 96° | 1.00 |
| 3 | C1-S2-C5-C6 108°; S2-C5-C6-C7 -63°; C5-C6-C7-O8 -22°; C5-C6-C9-C10 89° | 1.56 |

CS(=O)(=O)C[C@@H](Cl)C=O

| conformer | shape | ΔE (kcal/mol) |
| --- | --- | --- |
| 1 | C1-S2-C5-C6 107°; S2-C5-C6-Cl7 168°; C5-C6-C8-O9 -6° | 0.00 |
| 2 | C1-S2-C5-C6 -81°; S2-C5-C6-Cl7 80°; C5-C6-C8-O9 12° | 0.36 |
| 3 | C1-S2-C5-C6 156°; S2-C5-C6-Cl7 156°; C5-C6-C8-O9 -14° | 1.68 |
| 4 | C1-S2-C5-C6 89°; S2-C5-C6-Cl7 -66°; C5-C6-C8-O9 64° | 1.69 |
| 5 | C1-S2-C5-C6 164°; S2-C5-C6-Cl7 79°; C5-C6-C8-O9 13° | 1.80 |

16
CS(=O)(=O)C[C@@H](Cl)C=O conformer 1, 0.00 kcal/mol
C -1.80 0.75 -0.91
S -0.47 1.31 0.11
O 0.62 1.68 -0.74
O -1.01 2.26 1.04
C 0.05 -0.12 1.06
C 1.38 -0.66 0.57
Cl 2.04 -1.84 1.75
C 1.29 -1.42 -0.74
O 0.25 -1.66 -1.28
H -2.62 0.44 -0.27
H -2.08 1.61 -1.50
H -1.45 -0.07 -1.53
H -0.73 -0.88 1.01
H 0.14 0.24 2.08
H 2.12 0.13 0.48
H 2.26 -1.76 -1.14

16
CS(=O)(=O)C[C@@H](Cl)C=O conformer 2, 0.36 kcal/mol
C 0.33 -0.74 -2.17
S 1.29 -0.42 -0.73
O 1.82 0.91 -0.82
O 2.17 -1.54 -0.54
C 0.15 -0.44 0.64
C -0.62 0.84 0.83
Cl -2.01 1.00 -0.28
C -1.18 0.97 2.24
O -0.86 0.25 3.14
H -0.17 -1.69 -2.06
H 1.05 -0.78 -2.99
H -0.38 0.07 -2.32
H -0.50 -1.31 0.55
H 0.80 -0.60 1.50
H 0.03 1.70 0.63
H -1.91 1.78 2.37

16
CS(=O)(=O)C[C@@H](Cl)C=O conformer 3, 1.68 kcal/mol
C 2.32 0.66 -0.30
S 0.59 0.97 -0.51
O 0.12 1.69 0.64
O 0.38 1.51 -1.82
C -0.13 -0.66 -0.46
C -1.58 -0.52 -0.04
Cl -2.54 -1.92 -0.60
C -1.75 -0.52 1.48
O -0.88 -0.86 2.23
H 2.65 -0.00 -1.09
H 2.49 0.24 0.68
H 2.80 1.63 -0.40
H 0.40 -1.27 0.27
H -0.04 -1.08 -1.45
H -2.05 0.36 -0.47
H -2.75 -0.24 1.83

16
CS(=O)(=O)C[C@@H](Cl)C=O conformer 4, 1.69 kcal/mol
C 0.91 -1.49 1.40
S 0.04 0.04 1.27
O 0.48 0.88 2.34
O -1.36 -0.26 1.10
C 0.60 0.81 -0.24
C -0.18 0.43 -1.49
Cl -0.01 -1.29 -1.93
C -1.66 0.80 -1.37
O -1.98 1.96 -1.27
H 0.56 -1.93 2.33
H 0.67 -2.12 0.55
H 1.98 -1.28 1.46
H 0.45 1.87 -0.05
H 1.67 0.61 -0.36
H 0.22 1.00 -2.32
H -2.39 -0.02 -1.41